# Heats of reaction, calculated (isolated molecules, 298.15 K, machine-learned potential, ±2 kJ/mol)

{"reaction": "C#CCC[SiH2]Br + C (methane) → C#CC (propyne) + CC[SiH2]Br", "delta_h_kj_per_mol": 8, "gibbs_energy_of_reaction_kj_per_mol": 1, "log10_k": -0.1}
{"reaction": "C#CCC[SiH2]Br + C (methane) → C#C (acetylene) + CCC[SiH2]Br", "delta_h_kj_per_mol": 28, "gibbs_energy_of_reaction_kj_per_mol": 25, "log10_k": -4.5}
{"reaction": "C#CCC[SiH2]Br + ClCl (chlorine) → C#CCC(Cl)[SiH2]Br + Cl (hydrogen chloride)", "delta_h_kj_per_mol": -114, "gibbs_energy_of_reaction_kj_per_mol": -112, "log10_k": 19.5}
{"reaction": "C#CCC[SiH2]Br + ClCl (chlorine) → C#CC(Cl)C[SiH2]Br + Cl (hydrogen chloride)", "delta_h_kj_per_mol": -112, "gibbs_energy_of_reaction_kj_per_mol": -110, "log10_k": 19.3}
{"reaction": "C#CCC[SiH2]Br + [H][H] (hydrogen) → C=CCC[SiH2]Br", "delta_h_kj_per_mol": -168, "gibbs_energy_of_reaction_kj_per_mol": -133, "log10_k": 23.4}